Computed bonds broken and formed (gas phase, 298.15 K, bond dissociation enthalpies in kJ/mol, machine-learned potential, ±2 kJ/mol)

NCC(Br)CCCl + hydrogen fluoride, F → FCC(Br)CCCl + ammonia, N
Broken: C-N in NCC(Br)CCCl 354.5, F-H in hydrogen fluoride, F 570.3
Formed: C-F in FCC(Br)CCCl 459.9, N-H in ammonia, N 448.6
ΔH = 924.8 - 908.5 = 16.3 kJ/mol

O=C(O)CCCCBr + hydrogen bromide, Br → O=C(O)CBr + CCCBr
Broken: C-C in O=C(O)CCCCBr 362.6, Br-H in hydrogen bromide, Br 364.7
Formed: C-Br in O=C(O)CBr 259.6, C-H in CCCBr 425.9
ΔH = 727.3 - 685.5 = 41.8 kJ/mol